**Conformers, calculated (isolated molecules, atoms numbered as in the SMILES, hydrogens last, ±0.4 kJ/mol)**

CN(c1ccc(C(F)(F)F)c(C(=O)O)c1)C1OCCCO1:

conformer,shape,ΔE (kJ/mol)
1,C1-N2-C3-C4 22°; C5-C6-C7-F8 -17°; C6-C11-C12-O13 -145°; C11-C12-O14-H27 -179°; C1-N2-C16-O17 78°; N2 on C16 equatorial,0.00
2,C1-N2-C3-C4 5°; C5-C6-C7-F8 133°; C6-C11-C12-O13 -29°; C11-C12-O14-H27 178°; C1-N2-C16-O17 -56°; N2 on C16 equatorial,2.41
3,C1-N2-C3-C4 -157°; C5-C6-C7-F8 104°; C6-C11-C12-O13 30°; C11-C12-O14-H27 -177°; C1-N2-C16-O17 -41°; N2 on C16 equatorial,2.48
4,C1-N2-C3-C4 9°; C5-C6-C7-F8 135°; C6-C11-C12-O13 148°; C11-C12-O14-H27 180°; C1-N2-C16-O17 104°; N2 on C16 equatorial,6.52
5,C1-N2-C3-C4 163°; C5-C6-C7-F8 -14°; C6-C11-C12-O13 29°; C11-C12-O14-H27 -178°; C1-N2-C16-O17 78°; N2 on C16 equatorial,9.75

CC(C)(CN)n1cc2c(CSc3ccsc3)ncnc2n1:

conformer,shape,ΔE (kJ/mol)
1,C1-C2-C4-N5 169°; C2-C4-N5-H30 160°; C1-C2-N6-C7 124°; C8-C9-C10-S11 48°; C9-C10-S11-C12 46°,0.00
2,C1-C2-C4-N5 170°; C2-C4-N5-H30 -67°; C1-C2-N6-C7 117°; C8-C9-C10-S11 90°; C9-C10-S11-C12 -76°,2.21
3,C1-C2-C4-N5 172°; C2-C4-N5-H30 163°; C1-C2-N6-C7 119°; C8-C9-C10-S11 -58°; C9-C10-S11-C12 -52°,5.32
4,C1-C2-C4-N5 59°; C2-C4-N5-H30 -87°; C1-C2-N6-C7 -120°; C8-C9-C10-S11 91°; C9-C10-S11-C12 -72°,7.05
5,C1-C2-C4-N5 43°; C2-C4-N5-H30 61°; C1-C2-N6-C7 122°; C8-C9-C10-S11 93°; C9-C10-S11-C12 -63°; hydrogen bond N5-H···N21 2.24 Å,8.52

CO[C@@H]1C[C@@H]2[C@@H](COC[C@@H]2Cl)[C@@H](C)C[C@H]1SC(F)(F)F:

conformer,shape,ΔE (kJ/mol)
1,C1-O2-C3-C4 -71°; C14-C15-S16-C17 -149°; C15-S16-C17-F18 60°; C4 on C5 axial; C12 on C6 equatorial; Cl11 on C10 equatorial,0.00
2,C1-O2-C3-C4 -151°; C14-C15-S16-C17 -152°; C15-S16-C17-F18 55°; C4 on C5 axial; C12 on C6 equatorial; Cl11 on C10 equatorial,2.75
3,C1-O2-C3-C4 -69°; C14-C15-S16-C17 -56°; C15-S16-C17-F18 -45°; C4 on C5 axial; C12 on C6 equatorial; Cl11 on C10 equatorial,3.64
4,C1-O2-C3-C4 -69°; C14-C15-S16-C17 75°; C15-S16-C17-F18 65°; C4 on C5 axial; C12 on C6 equatorial; Cl11 on C10 equatorial,4.33
5,C1-O2-C3-C4 -70°; C14-C15-S16-C17 73°; C15-S16-C17-F18 -58°,24.69

CO[C@@H]1C[C@@H]2[C@@H](COC[C@H]2Cl)[C@H](C)C[C@H]1SC(F)(F)F:

conformer,shape,ΔE (kJ/mol)
1,C1-O2-C3-C4 -73°; C14-C15-S16-C17 -166°; C15-S16-C17-F18 172°; C4 on C5 equatorial; C12 on C6 axial; Cl11 on C10 equatorial,0.00
2,C1-O2-C3-C4 -69°; C14-C15-S16-C17 54°; C15-S16-C17-F18 -76°; C4 on C5 equatorial; C12 on C6 axial; Cl11 on C10 equatorial,1.52
3,C1-O2-C3-C4 -70°; C14-C15-S16-C17 -77°; C15-S16-C17-F18 -171°; C4 on C5 equatorial; C12 on C6 axial; Cl11 on C10 equatorial,1.54
4,C1-O2-C3-C4 -160°; C14-C15-S16-C17 54°; C15-S16-C17-F18 165°; C4 on C5 equatorial; C12 on C6 axial; Cl11 on C10 equatorial,2.74
5,C1-O2-C3-C4 -93°; C14-C15-S16-C17 -161°; C15-S16-C17-F18 27°; C4 on C5 equatorial; C12 on C6 axial; Cl11 on C10 equatorial,5.58

CO[C@@H]1C[C@@H]2[C@H](COC[C@@H]2Cl)[C@H](C)C[C@H]1SC(F)(F)F:

conformer,shape,ΔE (kJ/mol)
1,C1-O2-C3-C4 -85°; C14-C15-S16-C17 -86°; C15-S16-C17-F18 -59°; C4 on C5 equatorial; C12 on C6 equatorial; Cl11 on C10 axial,0.00
2,C1-O2-C3-C4 -92°; C14-C15-S16-C17 -155°; C15-S16-C17-F18 23°; C4 on C5 equatorial; C12 on C6 equatorial; Cl11 on C10 axial,3.82
3,C1-O2-C3-C4 -87°; C14-C15-S16-C17 64°; C15-S16-C17-F18 -169°; C4 on C5 equatorial; C12 on C6 equatorial; Cl11 on C10 axial,4.76
4,C1-O2-C3-C4 -88°; C14-C15-S16-C17 59°; C15-S16-C17-F18 -74°; C4 on C5 equatorial; C12 on C6 equatorial; Cl11 on C10 axial,8.17
5,C1-O2-C3-C4 -86°; C14-C15-S16-C17 -70°; C15-S16-C17-F18 71°,19.42

CO[C@@H]1C[C@H]2[C@@H](COC[C@H]2Cl)[C@@H](C)C[C@@H]1SC(F)(F)F:

conformer,shape,ΔE (kJ/mol)
1,C1-O2-C3-C4 -88°; C14-C15-S16-C17 139°; C15-S16-C17-F18 58°; C4 on C5 equatorial; C12 on C6 equatorial; Cl11 on C10 axial,0.00
2,C1-O2-C3-C4 -85°; C14-C15-S16-C17 99°; C15-S16-C17-F18 62°; C4 on C5 equatorial; C12 on C6 equatorial; Cl11 on C10 axial,0.33
3,C1-O2-C3-C4 -72°; C14-C15-S16-C17 85°; C15-S16-C17-F18 -66°; C4 on C5 equatorial; C12 on C6 equatorial; Cl11 on C10 axial,0.52
4,C1-O2-C3-C4 -72°; C14-C15-S16-C17 174°; C15-S16-C17-F18 76°; C4 on C5 equatorial; C12 on C6 equatorial; Cl11 on C10 axial,10.36
5,C1-O2-C3-C4 -83°; C14-C15-S16-C17 -66°; C15-S16-C17-F18 -75°; C4 on C5 equatorial; C12 on C6 equatorial; Cl11 on C10 axial,11.61